# Enthalpies of isomers, calculated (isolated molecules, 298.15 K)

## C12H15N3O3 (±0.3 kcal/mol)

| isomer | enthalpy above the lowest of these (kcal/mol) |
| --- | --- |
| O=C(N[C@@H]1CCC[C@H](C(=O)O)C1)c1ccncn1 | 0.0 |
| O=C(N[C@@H]1CCC[C@@H](C(=O)O)C1)c1ccncn1 | 0.9 |

## C8H10O (±0.4 kcal/mol)

| isomer | enthalpy above the lowest of these (kcal/mol) |
| --- | --- |
| C=CCC(=C=O)CC=C | 0.0 |
| C#CC/C=C/CC(C)=O | 4.1 |

## C13H14BrN (±0.2 kcal/mol)

| isomer | enthalpy above the lowest of these (kcal/mol) |
| --- | --- |
| N#Cc1ccc([C@H]2CC[C@H](Br)CC2)cc1 | 0.3 |
| N#Cc1ccc([C@H]2CC[C@@H](Br)CC2)cc1 | 0.0 |

## C13H21N5O (±0.3 kcal/mol)

| isomer | enthalpy above the lowest of these (kcal/mol) |
| --- | --- |
| N[C@@H](NC(=O)[C@]12CCCC[C@@H]1CCN2)n1ccnc1 | 2.1 |
| N[C@@H](NC(=O)[C@]12CCCC[C@H]1CCN2)n1ccnc1 | 0.0 |
| N[C@@H](NC(=O)[C@@]12CCCC[C@H]1CCN2)n1ccnc1 | 3.1 |
| N[C@@H](NC(=O)[C@@]12CCCC[C@@H]1CCN2)n1ccnc1 | 0.3 |

## C11H15BrN2O2S (±0.3 kcal/mol)

| isomer | enthalpy above the lowest of these (kcal/mol) |
| --- | --- |
| C#C[C@@H]1[C@@H]([N+](=O)[O-])CS[C@]2(Br)NC[C@@H](C)[C@@]12C | 1.9 |
| C#C[C@@H]1[C@@H]([N+](=O)[O-])CS[C@]2(Br)NC[C@H](C)[C@@]12C | 0.0 |
| C#C[C@@H]1[C@@H]([N+](=O)[O-])CS[C@]2(Br)NC[C@@H](C)[C@]12C | 0.7 |
| C#C[C@@H]1[C@@H]([N+](=O)[O-])CS[C@]2(Br)NC[C@H](C)[C@]12C | 4.3 |

## C11H16O2 (±0.2 kcal/mol)

| isomer | enthalpy above the lowest of these (kcal/mol) |
| --- | --- |
| CC(=O)O/C=C/C=C\C=C\C(C)C | 1.3 |
| CC(=O)O/C=C/C=C/C=C/C(C)C | 0.0 |
| CC(=O)O/C=C/C=C\C=C/C(C)C | 2.7 |
| CC(=O)O/C=C/C=C/C=C\C(C)C | 1.2 |

## C8H11ClO (±0.2 kcal/mol)

| isomer | enthalpy above the lowest of these (kcal/mol) |
| --- | --- |
| O=C(/C=C/CC1CC1)CCl | 0.0 |
| O=C(/C=C\CC1CC1)CCl | 2.2 |

## C13H16O (±0.2 kcal/mol)

| isomer | enthalpy above the lowest of these (kcal/mol) |
| --- | --- |
| C=CC[C@@H]1C=CCC[C@@H]1c1ccco1 | 1.6 |
| C=CC[C@@H]1C=CCC[C@H]1c1ccco1 | 0.0 |